## Vibrations (calculated, isolated molecules, harmonic)

### N[C@H](B(O)O)[C@H]1CN[C@@H]2CCN[C@@H]2C1, C8H18BN3O2

Vibrational wavenumbers, cm⁻¹: 43, 67, 81, 92, 131, 169, 208, 238, 256, 293, 309, 331, 362, 384, 428, 481, 516, 536, 571, 616, 652, 710, 734, 748, 759, 790, 824, 832, 888, 910, 918, 926, 942, 959, 1009, 1020, 1025, 1034, 1073, 1076, 1082, 1095, 1120, 1125, 1151, 1159, 1205, 1211, 1235, 1258, 1272, 1285, 1297, 1304, 1309, 1321, 1335, 1345, 1374, 1380, 1393, 1400, 1409, 1431, 1444, 1465, 1490, 1497, 1502, 1517, 1533, 1656, 2922, 2943, 2985, 2993, 3009, 3016, 3054, 3056, 3075, 3091, 3098, 3124, 3486, 3497, 3530, 3572, 3759, 3896
Zero-point energy: 178.2 kcal/mol
Entropy at 298.15 K (vibrations below 60 cm^-1 counted as 60): 480.1 J/(mol K)
Rotational constants (GHz): 1.467, 0.376, 0.368

### N[C@H](B(O)O)[C@@H]1CN[C@H]2CCN[C@H]2C1, C8H18BN3O2

Vibrational wavenumbers, cm⁻¹: 36, 64, 68, 95, 128, 162, 216, 232, 265, 284, 310, 319, 357, 372, 424, 476, 510, 530, 550, 593, 625, 663, 712, 734, 753, 783, 825, 832, 860, 886, 917, 923, 940, 962, 1008, 1018, 1020, 1032, 1067, 1073, 1088, 1111, 1116, 1137, 1152, 1167, 1169, 1208, 1226, 1248, 1272, 1283, 1295, 1304, 1310, 1326, 1332, 1357, 1371, 1380, 1392, 1401, 1412, 1425, 1443, 1456, 1485, 1499, 1502, 1517, 1532, 1659, 2920, 2976, 2981, 2997, 3007, 3018, 3055, 3056, 3062, 3074, 3093, 3124, 3491, 3496, 3532, 3591, 3852, 3887
Zero-point energy: 177.9 kcal/mol
Entropy at 298.15 K (vibrations below 60 cm^-1 counted as 60): 484.0 J/(mol K)
Rotational constants (GHz): 1.407, 0.392, 0.359

### NN[C@H]1S[C@]2(B(O)O)OC[C@H]2[C@]1(F)Cl, C5H9BClFN2O3S

Vibrational wavenumbers, cm⁻¹: 45, 77, 90, 110, 167, 180, 210, 232, 251, 277, 295, 303, 323, 346, 382, 388, 422, 460, 466, 537, 558, 626, 637, 693, 710, 757, 808, 851, 882, 892, 923, 946, 971, 1006, 1032, 1056, 1071, 1114, 1136, 1139, 1174, 1205, 1255, 1280, 1290, 1310, 1320, 1325, 1379, 1448, 1457, 1523, 1526, 1672, 3063, 3100, 3147, 3174, 3460, 3504, 3588, 3713, 3854
Zero-point energy: 104.6 kcal/mol
Entropy at 298.15 K (vibrations below 60 cm^-1 counted as 60): 485.6 J/(mol K)
Rotational constants (GHz): 0.689, 0.542, 0.421